Heats of reaction (calculated, isolated molecules, 298.15 K, ±2 kJ/mol)

reaction: type, reaction enthalpy (kJ/mol), ΔG (kJ/mol), log10 K
CC(C)(F)CC(N)=O + C → CC + CC(F)CC(N)=O: exchange of groups with methane, 33.3, 28.4, -5.0
CC(C)(F)CC(N)=O + ClCl → CC(F)(CCl)CC(N)=O + Cl: chlorination of a saturated carbon, -110.4, -108.0, 18.9
CC(C)(F)CC(N)=O + C → CC(C)(C)F + CC(N)=O: exchange of groups with methane, 12.0, -0.2, 0.0
CC(C)(F)CC(N)=O + O → CC(C)(F)CC(=O)O + N: hydrolysis of the C(=O)-N bond, 8.5, 8.9, -1.6